Distorted molecules: calculated positions (Å) and forces (eV/Å, ±0.009); atoms in the order of the SMILES, hydrogens last

CO/C(C)=N\Cc1ccc(C)cc1

Energy above the relaxed shape: 4.112 eV

{"atoms": ["C", "O", "C", "C", "N", "C", "C", "C", "C", "C", "C", "C", "C", "H", "H", "H", "H", "H", "H", "H", "H", "H", "H", "H", "H", "H", "H", "H"],
 "positions": [[-4.498, 1.88, -0.589], [-3.024, 1.215, -0.534], [-2.254, 1.316, 0.663], [-2.721, 1.943, 1.765], [-1.106, 0.64, 0.589], [-0.707, 0.104, -0.528], [0.653, -0.534, -0.486], [1.544, -0.329, 0.653], [2.807, -0.868, 0.855], [3.177, -1.638, -0.225], [4.622, -2.089, -0.2], [2.404, -1.95, -1.361], [1.14, -1.37, -1.422], [-4.993, 1.232, 0.057], [-4.32, 2.964, -0.258], [-4.648, 1.714, -1.558], [-3.033, 3.016, 1.651], [-3.693, 1.643, 2.217], [-2.06, 1.865, 2.718], [-1.409, -0.747, -0.858], [-0.69, 0.805, -1.402], [0.982, 0.591, 1.411], [3.404, -0.471, 1.54], [4.653, -3.088, -0.741], [4.98, -2.287, 0.894], [5.412, -1.387, -0.755], [2.817, -2.574, -2.053], [0.413, -1.692, -2.223]],
 "forces": [[5.587, 1.293, 3.655], [-1.19, 1.63, 1.442], [3.448, -5.274, -6.623], [-2.355, 3.617, 7.209], [-4.334, 4.981, 5.877], [0.727, -3.426, -6.11], [2.332, 0.547, 3.73], [-3.936, 4.058, 1.62], [-4.831, -0.112, -4.254], [2.765, -0.85, -0.748], [1.84, -1.154, -0.156], [-0.754, 2.359, 3.527], [-1.315, -1.995, -2.772], [-1.44, -0.414, 1.032], [-0.873, -1.729, -0.612], [-1.128, -0.18, -3.715], [0.993, -0.541, -0.334], [0.28, -0.828, -0.809], [-0.594, 0.226, -2.098], [0.601, 1.017, 0.142], [-0.253, -0.308, 0.486], [2.097, -3.068, -1.9], [2.571, 0.93, 2.949], [0.388, 1.081, 0.637], [-0.497, 0.489, -2.027], [-1.862, -1.291, 1.277], [0.727, -1.511, -1.913], [1.006, 0.454, 0.487]]}

Bond to hydrogen, length, relaxed length, force on H away from its neighbour:
C1–H14 1.040 1.089 1.584
C1–H15 1.147 1.088 -1.946
C1–H16 0.994 1.085 3.820
C4–H17 1.123 1.090 -0.759
C4–H18 1.113 1.090 -0.350
C4–H19 1.162 1.084 -2.073
C6–H20 1.151 1.095 -1.159
C6–H21 1.121 1.095 -0.576
C8–H22 1.318 1.080 -4.129
C9–H23 0.992 1.082 3.957
C11–H24 1.137 1.089 -1.243
C11–H25 1.168 1.090 -2.134
C11–H26 1.194 1.091 -2.585
C12–H27 1.019 1.083 2.519
C13–H28 1.129 1.083 -1.123

CC(C)(C)/C=C\C=C\Oc1ccccc1

Energy above the relaxed shape: 6.719 eV

{"atoms": ["C", "C", "C", "C", "C", "C", "C", "C", "O", "C", "C", "C", "C", "C", "C", "H", "H", "H", "H", "H", "H", "H", "H", "H", "H", "H", "H", "H", "H", "H", "H", "H", "H"],
 "positions": [[1.486, -2.315, 2.314], [2.123, -0.94, 2.412], [3.406, -0.97, 3.315], [1.228, 0.033, 3.306], [2.473, -0.382, 1.066], [1.78, -0.06, 0.023], [0.391, -0.33, -0.039], [-0.195, -0.054, -1.196], [-1.609, -0.274, -1.424], [-2.306, 0.464, -2.431], [-3.274, -0.018, -3.07], [-4.216, 0.635, -3.736], [-3.858, 2.093, -3.999], [-2.698, 2.49, -3.44], [-1.919, 1.944, -2.534], [1.379, -2.769, 3.342], [2.229, -2.924, 1.814], [0.603, -2.342, 1.808], [3.097, -1.315, 4.339], [4.026, -1.722, 2.973], [3.899, -0.097, 3.45], [1.517, 1.008, 3.366], [0.922, -0.475, 4.402], [0.21, 0.253, 2.711], [3.616, -0.189, 1.065], [2.2, 0.295, -0.812], [-0.321, -0.704, 0.661], [0.336, 0.473, -2.069], [-3.812, -1.131, -2.729], [-5.038, 0.245, -4.256], [-4.382, 2.398, -4.658], [-2.361, 3.629, -3.698], [-1.237, 2.312, -2.047]],
 "forces": [[3.002, -0.478, 2.643], [-0.481, 1.783, 2.693], [-3.478, -2.985, 0.837], [-4.644, -3.614, -0.764], [4.924, 0.324, 2.63], [-2.353, -1.492, 2.043], [-1.863, 0.365, -1.631], [-2.042, 1.604, -3.06], [1.02, -0.056, -0.534], [8.803, 5.79, 5.897], [-7.079, -9.081, 0.236], [1.039, 6.948, -2.405], [3.798, -10.084, 7.45], [0.716, 8.026, -2.186], [-7.268, -10.286, -3.716], [-0.129, 0.544, -0.989], [-0.081, -0.45, -0.313], [-2.357, 0.002, -1.302], [0.151, 0.319, -0.843], [1.74, -1.408, -0.851], [1.335, 2.9, -0.082], [1.793, 2.419, 0.705], [0.978, 1.475, -3.039], [1.611, -0.968, 1.382], [-1.863, -0.131, -0.506], [1.631, 1.358, -2.884], [0.365, -0.345, 1.071], [-0.887, -1.048, 1.303], [2.58, 2.59, -0.877], [-0.959, -0.737, -0.188], [-6.126, 5.325, -7.984], [-0.981, -2.457, 0.45], [7.105, 3.852, 4.814]]}

Bond to hydrogen, length, relaxed length, force on H away from its neighbour:
C1–H16 1.129 1.092 -1.107
C1–H17 1.083 1.090 0.342
C1–H18 1.018 1.088 2.691
C3–H19 1.124 1.090 -0.908
C3–H20 1.033 1.091 2.351
C3–H21 1.012 1.091 3.142
C4–H22 1.019 1.089 2.865
C4–H23 1.246 1.092 -3.514
C4–H24 1.199 1.087 -2.230
C5–H25 1.159 1.085 -1.858
C6–H26 1.000 1.086 3.576
C7–H27 1.066 1.080 0.580
C8–H28 1.150 1.084 -1.879
C11–H29 1.282 1.080 -3.564
C12–H30 1.048 1.081 1.120
C13–H31 0.895 1.081 11.274
C14–H32 1.216 1.081 -2.670
C15–H33 0.915 1.081 9.404